A distorted molecule, computed positions (Å), displacements from the relaxed shape (Å), forces (kcal/mol/Å, ±0.2) and work on the way back, half of force times distance (kcal/mol). Atoms in the order of the SMILES, hydrogens last

## O[C@@H]1O[C@@H]1c1ccco1

atom x y z dx dy dz Fx Fy Fz work
O1 -2.280 -1.268 -0.421 0.001 -0.029 0.003 10.2 79.7 6.2 1.1
C2 -1.207 -1.970 0.085 0.015 -0.007 0.044 -79.6 31.5 -26.1 1.3
O3 -0.842 -1.762 1.388 -0.062 -0.018 0.022 25.4 0.9 2.2 0.8
C4 0.073 -1.472 0.208 -0.045 -0.063 -0.069 95.7 70.0 46.6 6.0
C5 0.498 -0.020 0.116 0.056 -0.026 0.027 -60.5 21.9 -6.0 2.1
C6 1.625 0.680 -0.101 0.008 0.041 0.056 7.4 -10.0 -12.4 0.5
C7 1.279 2.079 -0.263 -0.032 0.045 -0.001 -7.9 -32.5 13.5 0.6
C8 -0.061 2.198 -0.071 -0.037 0.056 -0.003 28.7 -44.9 -4.2 1.8
O9 -0.541 0.938 0.137 0.035 0.023 -0.009 -19.5 -25.2 6.6 0.7
H10 -2.111 -0.234 -0.288 0.011 0.074 -0.057 -8.6 -76.7 -6.3 2.7
H11 -1.327 -2.922 -0.250 0.005 0.081 -0.014 -7.0 -66.3 -11.8 2.6
H12 0.977 -2.082 0.204 -0.005 -0.025 0.013 -10.8 -6.1 -4.3 -0.1
H13 2.550 0.153 -0.266 -0.030 -0.016 -0.020 7.7 12.3 2.6 0.2
H14 2.010 2.789 -0.434 0.016 -0.054 0.012 21.1 34.8 -7.6 0.8
H15 -0.804 2.956 -0.099 -0.100 -0.016 -0.056 -2.3 10.5 1.0 0.0

Sum of the work: 21.1 kcal/mol. Energy above the relaxed shape: 21.4 kcal/mol